Computed bond lengths and angles (isolated molecules, atoms numbered as in the SMILES, hydrogens last)

C#C[C@H]1CCN(OC)C(=O)C1:

bond	length (Å)
C1#C2	1.205
C2-C3	1.461
C3-C4	1.527
C4-C5	1.515
C5-N6	1.455
N6-O7	1.397
O7-C8	1.424
N6-C9	1.381
C9=O10	1.213
C9-C11	1.516
C11-C3	1.530

angle	value (degrees)
C1-C2-C3	178.6
C2-C3-C4	111.8
C2-C3-C11	110.9
C4-C3-C11	108.9
C3-C4-C5	109.9
C4-C5-N6	110.9
C5-N6-O7	109.7
C5-N6-C9	123.5
O7-N6-C9	114.5
N6-O7-C8	109.5
N6-C9-O10	122.5
N6-C9-C11	115.1
O10-C9-C11	122.2
C9-C11-C3	113.6

CC(=O)OCc1ccc([N+](=O)[O-])cc1:

bond	length (Å)
C1-C2	1.498
C2=O3	1.204
C2-O4	1.349
O4-C5	1.441
C5-C6	1.502
C6:C7	1.394
C7:C8	1.389
C8:C9	1.385
C9-N10	1.470
N10=O11	1.222
N10-O12	1.222
C9:C13	1.386
C13:C14	1.387
C14:C6	1.395

angle	value (degrees)
C1-C2-O3	125.7
C1-C2-O4	110.8
O3-C2-O4	123.5
C2-O4-C5	115.4
O4-C5-C6	111.0
C5-C6-C7	120.8
C5-C6-C14	119.7
C7-C6-C14	119.6
C6-C7-C8	120.5
C7-C8-C9	118.4
C8-C9-N10	118.8
C8-C9-C13	122.5
N10-C9-C13	118.6
C9-N10-O11	117.6

C[Si](C)(C)[C@H]1CC[C@H](c2ccccc2)C1=O:

bond	length (Å)
C1-Si2	1.868
Si2-C3	1.868
Si2-C4	1.861
Si2-C5	1.892
C5-C6	1.539
C6-C7	1.533
C7-C8	1.532
C8-C9	1.498
C9:C10	1.396
C10:C11	1.389
C11:C12	1.392
C12:C13	1.389
C13:C14	1.391
C8-C15	1.532
C15=O16	1.208
C15-C5	1.515
C14:C9	1.393

angle	value (degrees)
C1-Si2-C3	110.1
C1-Si2-C4	110.8
C1-Si2-C5	107.9
C3-Si2-C4	110.6
C3-Si2-C5	107.9
C4-Si2-C5	109.5
Si2-C5-C6	115.4
Si2-C5-C15	111.1
C6-C5-C15	105.0
C5-C6-C7	104.8
C6-C7-C8	103.5
C7-C8-C9	116.1
C7-C8-C15	102.2
C9-C8-C15	115.5

C[Si](C)(C)[C@H]1CC[C@@H](c2ccccc2)C1=O:

bond	length (Å)
C1-Si2	1.866
Si2-C3	1.862
Si2-C4	1.869
Si2-C5	1.896
C5-C6	1.539
C6-C7	1.538
C7-C8	1.526
C8-C9	1.518
C9:C10	1.393
C10:C11	1.393
C11:C12	1.388
C12:C13	1.392
C13:C14	1.388
C8-C15	1.537
C15=O16	1.209
C15-C5	1.513
C14:C9	1.398

angle	value (degrees)
C1-Si2-C3	110.6
C1-Si2-C4	110.0
C1-Si2-C5	109.2
C3-Si2-C4	110.7
C3-Si2-C5	109.3
C4-Si2-C5	107.0
Si2-C5-C6	115.3
Si2-C5-C15	112.2
C6-C5-C15	105.1
C5-C6-C7	104.8
C6-C7-C8	104.7
C7-C8-C9	116.1
C7-C8-C15	102.3
C9-C8-C15	108.3

FC(F)c1ccc(-c2cccs2)o1:

bond	length (Å)
F1-C2	1.353
C2-F3	1.360
C2-C4	1.482
C4:C5	1.354
C5:C6	1.428
C6:C7	1.363
C7-C8	1.443
C8:C9	1.372
C9:C10	1.419
C10:C11	1.365
C11:S12	1.712
C7:O13	1.363
O13:C4	1.360
S12:C8	1.721

angle	value (degrees)
F1-C2-F3	107.4
F1-C2-C4	108.9
F3-C2-C4	110.9
C2-C4-C5	133.1
C2-C4-O13	115.8
C5-C4-O13	111.1
C4-C5-C6	105.8
C5-C6-C7	106.5
C6-C7-C8	133.4
C6-C7-O13	110.1
C8-C7-O13	116.6
C7-C8-C9	128.0
C7-C8-S12	120.8
C9-C8-S12	111.3

C=C(C)CNC(=O)COc1ccccc1:

bond	length (Å)
C1=C2	1.334
C2-C3	1.498
C2-C4	1.504
C4-N5	1.452
N5-C6	1.349
C6=O7	1.219
C6-C8	1.524
C8-O9	1.414
O9-C10	1.370
C10:C11	1.394
C11:C12	1.385
C12:C13	1.394
C13:C14	1.386
C14:C15	1.395
C15:C10	1.391

angle	value (degrees)
C1-C2-C3	123.0
C1-C2-C4	120.6
C3-C2-C4	116.4
C2-C4-N5	111.7
C4-N5-C6	122.9
N5-C6-O7	125.0
N5-C6-C8	114.6
O7-C6-C8	120.3
C6-C8-O9	114.0
C8-O9-C10	116.8
O9-C10-C11	115.3
O9-C10-C15	124.3
C11-C10-C15	120.4
C10-C11-C12	119.8